**Calculated torsional profiles of CC#C/C=C/C=N (gas phase, the rest relaxed at each angle, atoms numbered as in the SMILES, hydrogens last, from a machine-learned potential, ±0.4 kJ/mol)**

C4-C5-C6-N7 angle (degrees),relative energy (kJ/mol)
-150,7.3
-120,25.1
-90,32.7
-60,22.1
-30,12.2
0,9.7
30,12.2
60,22.1
90,32.7
120,25.1
150,7.3
180,0.0